Calculated bond strengths of COC(=O)c1ccc2c(F)c[nH]c2c1 (gas phase, 298.15 K, ±0.6 kcal/mol)

| bond | radicals formed | bond dissociation enthalpy (kcal/mol) |
| --- | --- | --- |
| C-O | [CH3] + [O]C(=O)c1ccc2c(F)c[nH]c2c1 | 87.2 |
| C-O | C[O] + O=[C]c1ccc2c(F)c[nH]c2c1 | 100.2 |
| C-C | CO[C]=O + Fc1c[nH]c2c[c]ccc12 | 109.0 |
| C-F | COC(=O)c1ccc2[c]c[nH]c2c1 + [F] | 127.3 |
| C-H | [CH2]OC(=O)c1ccc2c(F)c[nH]c2c1 + [H] | 99.1 |
| C-H | COC(=O)c1[c]cc2c(F)c[nH]c2c1 + [H] | 114.2 |
| C-H | COC(=O)c1c[c]c2c(F)c[nH]c2c1 + [H] | 114.2 |
| C-H | COC(=O)c1ccc2c(F)[c][nH]c2c1 + [H] | 121.1 |
| N-H | COC(=O)c1ccc2c(c1)[N]C=C2F + [H] | 89.1 |
| C-H | COC(=O)c1[c]c2[nH]cc(F)c2cc1 + [H] | 114.9 |